Conformers of O=C(c1cnc([C@@H](O)[N+](=O)[O-])cn1)[C@@]12CCN[C@@H]1[C@@H]1NCC[C@H]12 (calculated, gas phase, atoms numbered as in the SMILES, hydrogens last, from a machine-learned potential, ±0.4 kJ/mol)

| conformer | shape | energy above the lowest (kJ/mol) |
| --- | --- | --- |
| 1 | O1-C2-C3-C4 -9°; N5-C6-C7-O8 -19°; C6-C7-O8-H26 27°; C6-C7-N9-O10 80°; O1-C2-C14-C15 130°; hydrogen bond O8-H···N5 2.08 Å | 0.00 |
| 2 | O1-C2-C3-C4 -1°; N5-C6-C7-O8 -18°; C6-C7-O8-H26 27°; C6-C7-N9-O10 -98°; O1-C2-C14-C15 122°; hydrogen bond O8-H···N5 2.07 Å | 6.05 |
| 3 | O1-C2-C3-C4 4°; N5-C6-C7-O8 -18°; C6-C7-O8-H26 26°; C6-C7-N9-O10 80°; O1-C2-C14-C15 119°; hydrogen bond O8-H···N5 2.07 Å | 6.18 |
| 4 | O1-C2-C3-C4 2°; N5-C6-C7-O8 -19°; C6-C7-O8-H26 27°; C6-C7-N9-O10 80°; O1-C2-C14-C15 114°; hydrogen bond O8-H···N5 2.08 Å | 14.46 |
| 5 | O1-C2-C3-C4 -8°; N5-C6-C7-O8 140°; C6-C7-O8-H26 158°; C6-C7-N9-O10 -146°; O1-C2-C14-C15 125°; hydrogen bond O8-H···O10 2.07 Å | 16.94 |